Electron affinities of radicals (calculated, gas phase, 298.15 K, machine-learned potential, ±2 kJ/mol):

| radical | anion | electron affinity (kJ/mol) |
| --- | --- | --- |
| [CH2]C(=O)Oc1oc(CN)cc1C(C)C | [CH2-]C(=O)Oc1oc(CN)cc1C(C)C | 229.6 |
| CC(=O)Oc1oc(C[NH])cc1C(C)C | CC(=O)Oc1oc(C[NH-])cc1C(C)C | 103.7 |
| CC(=O)Oc1oc([S])cc1C(F)(F)F | CC(=O)Oc1oc([S-])cc1C(F)(F)F | 264.7 |
| [CH2]C(=O)c1cc(C2CC2)c(CN)o1 | [CH2-]C(=O)c1cc(C2CC2)c(CN)o1 | 202.5 |
| CC(=O)c1cc(C2CC2)c(C[NH])o1 | CC(=O)c1cc(C2CC2)c(C[NH-])o1 | 145.8 |
| [CH2]C(=O)c1cc(F)oc1Cl | [CH2-]C(=O)c1cc(F)oc1Cl | 220.6 |